# Binding of pairs of molecules, calculated (isolated molecules, best geometry found, against the relaxed molecules far apart, machine-learned potential, ±0.1 kcal/mol)

pair: interaction energy (kcal/mol); closest contact
- ethylene, C=C with urea, NC(N)=O: -3.7; H···H 2.55 Å
- phenol, Oc1ccccc1 with phenol, Oc1ccccc1: -6.7; O···H 1.90 Å

14
C=C and NC(N)=O, interaction energy -3.7 kcal/mol
C -0.504 -2.055 1.239
C -1.621 -1.632 0.650
H -0.267 -3.108 1.312
H 0.191 -1.347 1.668
H -1.847 -0.575 0.598
H -2.334 -2.324 0.223
N 0.986 2.545 -0.803
C 0.613 1.339 -0.245
N 0.780 0.256 -1.076
O 0.172 1.247 0.883
H 1.071 3.281 -0.125
H 1.711 2.528 -1.498
H 0.742 0.419 -2.067
H 0.308 -0.574 -0.757